Computed conformers (isolated molecules, atoms numbered as in the SMILES, hydrogens last, from a machine-learned potential, ±0.004 eV):

C[P@@](CC(F)(F)F)[C@@H]1CSCC[C@H]2CCCO[C@@H]21

| conformer | shape | energy above the lowest (eV) |
| --- | --- | --- |
| 1 | C1-P2-C3-C4 -90°; P2-C3-C4-F5 -63°; C1-P2-C8-C9 -62°; C12 on C13 equatorial; C8 on C18 equatorial | 0.000 |
| 2 | C1-P2-C3-C4 -91°; P2-C3-C4-F5 176°; C1-P2-C8-C9 -179°; C12 on C13 equatorial; C8 on C18 equatorial | 0.024 |
| 3 | C1-P2-C3-C4 -175°; P2-C3-C4-F5 49°; C1-P2-C8-C9 176°; C12 on C13 equatorial; C8 on C18 equatorial | 0.104 |
| 4 | C1-P2-C3-C4 -86°; P2-C3-C4-F5 177°; C1-P2-C8-C9 62°; C12 on C13 equatorial; C8 on C18 equatorial | 0.118 |
| 5 | C1-P2-C3-C4 -84°; P2-C3-C4-F5 -62°; C1-P2-C8-C9 -153°; C12 on C13 equatorial; C8 on C18 equatorial | 0.128 |

C[P@@](CC(F)(F)F)[C@@H]1CSCC[C@H]2CCCO[C@H]21

| conformer | shape | energy above the lowest (eV) |
| --- | --- | --- |
| 1 | C1-P2-C3-C4 -91°; P2-C3-C4-F5 56°; C1-P2-C8-C9 178°; C12 on C13 axial; C8 on C18 equatorial | 0.000 |
| 2 | C1-P2-C3-C4 -91°; P2-C3-C4-F5 177°; C1-P2-C8-C9 -64°; C12 on C13 axial; C8 on C18 equatorial | 0.040 |
| 3 | C1-P2-C3-C4 -171°; P2-C3-C4-F5 65°; C1-P2-C8-C9 81°; C12 on C13 axial; C8 on C18 equatorial | 0.050 |
| 4 | C1-P2-C3-C4 176°; P2-C3-C4-F5 170°; C1-P2-C8-C9 165°; C12 on C13 axial; C8 on C18 equatorial | 0.065 |
| 5 | C1-P2-C3-C4 4°; P2-C3-C4-F5 -63°; C1-P2-C8-C9 65°; C12 on C13 axial; C8 on C18 equatorial | 0.101 |

C[P@@](CC(F)(F)F)[C@H]1CSCC[C@@H]2CCCO[C@@H]21

| conformer | shape | energy above the lowest (eV) |
| --- | --- | --- |
| 1 | C1-P2-C3-C4 -83°; P2-C3-C4-F5 59°; C1-P2-C8-C9 77°; C12 on C13 axial; C8 on C18 equatorial | 0.000 |
| 2 | C1-P2-C3-C4 -83°; P2-C3-C4-F5 178°; C1-P2-C8-C9 -168°; C12 on C13 axial; C8 on C18 equatorial | 0.054 |
| 3 | C1-P2-C3-C4 -86°; P2-C3-C4-F5 58°; C1-P2-C8-C9 -40°; C12 on C13 axial; C8 on C18 equatorial | 0.064 |
| 4 | C1-P2-C3-C4 37°; P2-C3-C4-F5 167°; C1-P2-C8-C9 72°; C12 on C13 axial; C8 on C18 equatorial | 0.076 |
| 5 | C1-P2-C3-C4 57°; P2-C3-C4-F5 67°; C1-P2-C8-C9 -164°; C12 on C13 axial; C8 on C18 equatorial | 0.078 |

CC(=O)C/C=C/C=N/c1cccs1

| conformer | shape | energy above the lowest (eV) |
| --- | --- | --- |
| 1 | C1-C2-C4-C5 -51°; C2-C4-C5-C6 -112°; C5-C6-C7-N8 180°; C7-N8-C9-C10 178° | 0.000 |
| 2 | C1-C2-C4-C5 -169°; C2-C4-C5-C6 131°; C5-C6-C7-N8 180°; C7-N8-C9-C10 30° | 0.031 |
| 3 | C1-C2-C4-C5 171°; C2-C4-C5-C6 -131°; C5-C6-C7-N8 178°; C7-N8-C9-C10 29° | 0.034 |
| 4 | C1-C2-C4-C5 87°; C2-C4-C5-C6 -115°; C5-C6-C7-N8 180°; C7-N8-C9-C10 31° | 0.041 |
| 5 | C1-C2-C4-C5 70°; C2-C4-C5-C6 109°; C5-C6-C7-N8 -179°; C7-N8-C9-C10 32° | 0.084 |

CC(=O)C/C=C/C=N\c1cccs1

| conformer | shape | energy above the lowest (eV) |
| --- | --- | --- |
| 1 | C1-C2-C4-C5 -166°; C2-C4-C5-C6 133°; C5-C6-C7-N8 -175°; C7-N8-C9-C10 51° | 0.000 |
| 2 | C1-C2-C4-C5 -167°; C2-C4-C5-C6 135°; C5-C6-C7-N8 179°; C7-N8-C9-C10 -52° | 0.000 |
| 3 | C1-C2-C4-C5 -90°; C2-C4-C5-C6 113°; C5-C6-C7-N8 -176°; C7-N8-C9-C10 51° | 0.009 |
| 4 | C1-C2-C4-C5 -50°; C2-C4-C5-C6 -111°; C5-C6-C7-N8 -176°; C7-N8-C9-C10 49° | 0.034 |
| 5 | C1-C2-C4-C5 50°; C2-C4-C5-C6 109°; C5-C6-C7-N8 173°; C7-N8-C9-C10 163° | 0.039 |

COC(=O)[C@@H](N)C(=O)NCCN

| conformer | shape | energy above the lowest (eV) |
| --- | --- | --- |
| 1 | C1-O2-C3-O4 -6°; O2-C3-C5-N6 146°; C3-C5-N6-H17 35°; C3-C5-C7-O8 38°; C5-C7-N9-C10 -179° | 0.000 |
| 2 | C1-O2-C3-O4 -6°; O2-C3-C5-N6 146°; C3-C5-N6-H17 35°; C3-C5-C7-O8 38°; C5-C7-N9-C10 179° | 0.013 |
| 3 | C1-O2-C3-O4 -6°; O2-C3-C5-N6 144°; C3-C5-N6-H17 35°; C3-C5-C7-O8 36°; C5-C7-N9-C10 179° | 0.031 |
| 4 | C1-O2-C3-O4 -6°; O2-C3-C5-N6 146°; C3-C5-N6-H17 35°; C3-C5-C7-O8 36°; C5-C7-N9-C10 178°; hydrogen bond N9-H···N6 2.16 Å | 0.041 |
| 5 | C1-O2-C3-O4 1°; O2-C3-C5-N6 68°; C3-C5-N6-H17 -56°; C3-C5-C7-O8 88°; C5-C7-N9-C10 167° | 0.072 |